Reaction enthalpies from bond strengths (calculated, isolated molecules, 298.15 K, bond dissociation enthalpies in kcal/mol, ±0.5 kcal/mol)

NCc1cccnc1C(=O)O + hydrogen sulfide, S -> NCS + 2-carboxypyridine, O=C(O)c1ccccn1; broken C-C in NCc1cccnc1C(=O)O 98.6, S-H in hydrogen sulfide, S 90.9; formed C-S in NCS 69.1, C-H in 2-carboxypyridine, O=C(O)c1ccccn1 115.8; ΔH 189.5 - 184.9 = 4.6 kcal/mol

NCc1cccnc1S + chloromethane, CCl -> Cc1cccnc1S + NCCl; broken C-C in NCc1cccnc1S 97.0, C-Cl in chloromethane, CCl 83.6; formed C-C in Cc1cccnc1S 105.4, C-Cl in NCCl 81.9; ΔH 180.6 - 187.3 = -6.7 kcal/mol

Nc1cccnc1Br + hydrogen bromide, Br -> Brc1cccnc1Br + ammonia, N; broken C-N in Nc1cccnc1Br 107.3, Br-H in hydrogen bromide, Br 87.2; formed C-Br in Brc1cccnc1Br 80.7, N-H in ammonia, N 107.2; ΔH 194.5 - 187.9 = 6.6 kcal/mol